Calculated positions (nm) and forces (kJ/mol/nm, ±9), a distorted molecule. Atoms in the order of the SMILES, hydrogens last

CC(=O)N(C)Cc1ccc(C(F)(F)F)cc1

Energy above the relaxed shape: 191.8 kJ/mol

atom,x (nm),y (nm),z (nm),Fx (kJ/mol/nm),Fy (kJ/mol/nm),Fz (kJ/mol/nm)
C1,0.1635,0.3383,0.1187,-5691,-1351,2449
C2,0.0921,0.2046,0.1665,-1607,1743,2502
O3,-0.0080,0.2046,0.2511,3496,83,-3340
N4,0.1503,0.0930,0.1210,-1881,-553,1396
C5,0.2483,0.0812,0.0222,1650,983,-1804
C6,0.0855,-0.0297,0.1563,-1332,-1195,3651
C7,-0.0115,-0.0851,0.0606,-3510,3861,-980
C8,0.0175,-0.1876,-0.0185,483,-2925,-2792
C9,-0.0661,-0.2329,-0.1254,-1379,2216,1927
C10,-0.1881,-0.1680,-0.1462,928,-737,-415
C11,-0.2744,-0.2108,-0.2582,-600,-444,-1038
F12,-0.2627,-0.3466,-0.2890,-127,2238,183
F13,-0.2474,-0.1357,-0.3702,-93,-1209,678
F14,-0.4032,-0.1857,-0.2301,241,-513,-240
C15,-0.2258,-0.0555,-0.0756,1317,1945,2937
C16,-0.1405,-0.0077,0.0296,1824,-3461,-1316
H17,0.2577,0.3433,0.1513,3720,44,232
H18,0.1071,0.4074,0.1819,143,308,-201
H19,0.1294,0.3549,0.0217,477,408,-1786
H20,0.2977,0.1796,0.0028,-503,-828,154
H21,0.2000,0.0499,-0.0732,624,-122,456
H22,0.3300,0.0131,0.0538,-643,110,-287
H23,0.0217,-0.0171,0.2571,1753,183,-1972
H24,0.1612,-0.1062,0.1778,10,189,-102
H25,0.1118,-0.2418,-0.0128,-21,211,423
H26,-0.0481,-0.3151,-0.1856,802,-1385,-796
H27,-0.3165,0.0040,-0.0869,129,-595,-483
H28,-0.1645,0.0774,0.0867,-214,795,568